Computed bond lengths and angles (gas phase, atoms numbered as in the SMILES, hydrogens last)

CO[C@]1(NC(C)=O)C[C@@]23CC[C@H]2C[C@H]3CCCN1:

bond	length (Å)
C1-O2	1.423
O2-C3	1.406
C3-N4	1.475
N4-C5	1.354
C5-C6	1.509
C5=O7	1.225
C3-C8	1.546
C8-C9	1.533
C9-C10	1.582
C10-C11	1.588
C11-C12	1.558
C12-C13	1.554
C13-C14	1.591
C14-C15	1.512
C15-C16	1.524
C16-C17	1.526
C17-N18	1.460
N18-C3	1.436
C12-C9	1.503
C14-C9	1.591

angle	value (degrees)
C1-O2-C3	115.5
O2-C3-N4	106.4
O2-C3-C8	106.2
O2-C3-N18	110.6
N4-C3-C8	106.7
N4-C3-N18	106.6
C8-C3-N18	119.6
C3-N4-C5	125.3
N4-C5-C6	115.4
N4-C5-O7	123.0
C6-C5-O7	121.6
C3-C8-C9	118.0
C8-C9-C10	108.7
C8-C9-C12	114.5

OCCc1ncccc1[C@H](O)Cn1ncnn1:

bond	length (Å)
O1-C2	1.409
C2-C3	1.525
C3-C4	1.510
C4:N5	1.339
N5:C6	1.335
C6:C7	1.384
C7:C8	1.388
C8:C9	1.389
C9-C10	1.518
C10-O11	1.408
C10-C12	1.532
C12-N13	1.452
N13:N14	1.321
N14:C15	1.328
C15:N16	1.346
N16:N17	1.312
C9:C4	1.405
N17:N13	1.321

angle	value (degrees)
O1-C2-C3	112.6
C2-C3-C4	113.6
C3-C4-N5	115.7
C3-C4-C9	122.5
N5-C4-C9	121.8
C4-N5-C6	119.1
N5-C6-C7	123.0
C6-C7-C8	118.1
C7-C8-C9	119.7
C8-C9-C10	119.9
C8-C9-C4	118.2
C10-C9-C4	121.9
C9-C10-O11	112.9
C9-C10-C12	111.1

C=COCCC:

bond	length (Å)
C1=C2	1.335
C2-O3	1.351
O3-C4	1.421
C4-C5	1.511
C5-C6	1.521

angle	value (degrees)
C1-C2-O3	127.8
C2-O3-C4	116.0
O3-C4-C5	108.1
C4-C5-C6	112.7

C=C[C@H](O/C=C\c1ccncc1)[Si](C)(C)C:

bond	length (Å)
C1=C2	1.333
C2-C3	1.493
C3-O4	1.436
O4-C5	1.353
C5=C6	1.341
C6-C7	1.458
C7:C8	1.399
C8:C9	1.386
C9:N10	1.337
N10:C11	1.336
C11:C12	1.388
C3-Si13	1.909
Si13-C14	1.866
Si13-C15	1.863
Si13-C16	1.861
C12:C7	1.400

angle	value (degrees)
C1-C2-C3	125.2
C2-C3-O4	112.2
C2-C3-Si13	112.7
O4-C3-Si13	105.5
C3-O4-C5	115.1
O4-C5-C6	123.8
C5-C6-C7	128.5
C6-C7-C8	119.0
C6-C7-C12	124.7
C8-C7-C12	116.3
C7-C8-C9	119.9
C8-C9-N10	123.9
C9-N10-C11	116.1
N10-C11-C12	124.6